A relaxed molecule: computed positions (bohr); atoms in the order of the SMILES, hydrogens last

# Cc1ccc(CC(=N)c2ccc(N)cc2)cc1

33
Cc1ccc(CC(=N)c2ccc(N)cc2)cc1
C 10.630 3.178 1.333
C 7.923 2.325 1.408
C 5.976 4.064 1.780
C 3.468 3.293 1.842
C 2.828 0.753 1.543
C 0.118 -0.079 1.547
C -1.108 -0.087 -1.057
N 0.007 0.599 -3.084
C -3.767 -0.955 -1.204
C -4.990 -1.039 -3.549
C -7.464 -1.846 -3.755
C -8.817 -2.609 -1.614
N -11.342 -3.322 -1.812
C -7.618 -2.525 0.729
C -5.130 -1.711 0.924
C 4.768 -0.983 1.166
C 7.279 -0.208 1.101
H 11.123 4.224 3.039
H 10.966 4.424 -0.273
H 11.907 1.575 1.173
H 6.430 6.044 2.026
H 1.988 4.675 2.131
H -0.996 1.147 2.779
H -0.027 -1.981 2.337
H 1.816 1.138 -2.700
H -3.947 -0.455 -5.203
H -8.377 -1.889 -5.587
H -11.845 -3.981 -3.523
H -11.957 -4.456 -0.416
H -8.638 -3.092 2.410
H -4.268 -1.675 2.774
H 4.312 -2.961 0.920
H 8.756 -1.593 0.814

Double bond: C7=N8
Aromatic bonds: C2:C3, C2:C17, C3:C4, C4:C5, C5:C16, C9:C10, C9:C15, C10:C11, C11:C12, C12:C14, C14:C15, C16:C17

Angles: C1–C2–C3 121°, C1–C2–C17 121°, C3–C2–C17 118°, C2–C3–C4 121°, C3–C4–C5 121°, C4–C5–C6 121°, C4–C5–C16 118°, C6–C5–C16 121°, C5–C6–C7 114°, C6–C7–N8 124°, C6–C7–C9 117°, N8–C7–C9 119°, C7–C9–C10 120°, C7–C9–C15 122°, C10–C9–C15 118°, C9–C10–C11 121°, C10–C11–C12 121°, C11–C12–N13 121°, C11–C12–C14 119°, N13–C12–C14 121°, C12–C14–C15 121°, C9–C15–C14 121°, C5–C16–C17 121°, C2–C17–C16 121°